## Computed vibrations (isolated molecules, harmonic)

### COC[C@@H](Cl)OC(F)(F)F, C4H6ClF3O2

Frequencies (harmonic, cm-1): 29, 57, 76, 115, 148, 199, 231, 273, 320, 369, 443, 475, 508, 611, 634, 699, 816, 863, 994, 1013, 1114, 1139, 1182, 1190, 1215, 1231, 1250, 1273, 1290, 1319, 1406, 1444, 1484, 1502, 1508, 1521, 3002, 3009, 3056, 3064, 3136, 3153
Zero-point energy: 289.2 kJ/mol
Entropy at 298.15 K (vibrations below 60 cm^-1 counted as 60): 431.8 J/(mol K)
Rotational constants (GHz): 1.342, 0.812, 0.565

### COC[C@@H](Cl)c1ccc(OC)cc1, C10H13ClO2

Frequencies (harmonic, cm-1): 25, 44, 75, 94, 124, 138, 169, 200, 228, 255, 273, 332, 350, 392, 423, 448, 500, 549, 570, 645, 720, 742, 799, 823, 839, 851, 947, 978, 998, 1026, 1033, 1084, 1104, 1131, 1173, 1183, 1187, 1196, 1214, 1221, 1231, 1248, 1256, 1289, 1330, 1340, 1386, 1415, 1458, 1480, 1481, 1501, 1507, 1511, 1518, 1524, 1556, 1633, 1666, 2991, 3000, 3022, 3037, 3057, 3090, 3113, 3147, 3158, 3181, 3182, 3207, 3222
Zero-point energy: 561.2 kJ/mol
Entropy at 298.15 K (vibrations below 60 cm^-1 counted as 60): 484.8 J/(mol K)
Rotational constants (GHz): 1.093, 0.368, 0.311

### COCC[C@@H](Cl)C#N, C5H8ClNO

Frequencies (harmonic, cm-1): 42, 87, 109, 147, 211, 230, 260, 292, 329, 491, 526, 566, 740, 853, 907, 959, 1044, 1106, 1121, 1171, 1188, 1199, 1246, 1256, 1294, 1363, 1379, 1427, 1484, 1484, 1502, 1514, 1532, 2294, 2993, 3005, 3031, 3065, 3073, 3124, 3138, 3149
Zero-point energy: 334.5 kJ/mol
Entropy at 298.15 K (vibrations below 60 cm^-1 counted as 60): 399.9 J/(mol K)
Rotational constants (GHz): 2.724, 0.928, 0.773

### COCC[C@@H](Cl)C=O, C5H9ClO2

Frequencies (harmonic, cm-1): 42, 72, 94, 124, 190, 220, 250, 304, 352, 384, 525, 615, 718, 830, 884, 945, 1047, 1055, 1098, 1136, 1175, 1187, 1206, 1245, 1270, 1282, 1326, 1398, 1417, 1428, 1470, 1483, 1501, 1513, 1531, 1782, 2969, 2993, 3000, 3031, 3056, 3066, 3090, 3118, 3143
Zero-point energy: 362.3 kJ/mol
Entropy at 298.15 K (vibrations below 60 cm^-1 counted as 60): 406.8 J/(mol K)
Rotational constants (GHz): 2.517, 0.965, 0.776

### COCC[C@@H](Cl)c1ccc([N+](=O)[O-])cc1, C10H12ClNO3

Frequencies (harmonic, cm-1): 29, 31, 58, 67, 92, 116, 143, 157, 192, 233, 274, 288, 321, 336, 374, 417, 459, 524, 528, 554, 628, 647, 704, 743, 773, 829, 852, 860, 872, 882, 929, 986, 998, 1035, 1042, 1088, 1101, 1123, 1134, 1170, 1186, 1198, 1203, 1230, 1249, 1256, 1288, 1326, 1344, 1372, 1379, 1387, 1424, 1451, 1481, 1482, 1501, 1513, 1529, 1535, 1586, 1650, 1656, 2986, 2999, 3024, 3056, 3058, 3111, 3135, 3144, 3194, 3195, 3235, 3235
Zero-point energy: 557.4 kJ/mol
Entropy at 298.15 K (vibrations below 60 cm^-1 counted as 60): 513.6 J/(mol K)
Rotational constants (GHz): 0.750, 0.306, 0.241